Proton affinities of CC(=O)Nc1ccc(N(C)C)[nH]1, computed (gas phase, 298.15 K, from a machine-learned potential, ±0.02 eV):

ion formed: atom | proton affinity (eV)
CC(=O)Nc1ccc([NH+](C)C)[nH]1: N | 9.827
CC(=[OH+])Nc1ccc(N(C)C)[nH]1: O | 9.381